Calculated conformers of COC[C@H]1O[C@@H]1[S@](C)=O (isolated molecules, atoms numbered as in the SMILES, hydrogens last, ±0.4 kJ/mol)

conformer: shape | energy above the lowest (kJ/mol)
- 1: C1-O2-C3-C4 93°; O2-C3-C4-O5 -46°; O5-C6-S7-C8 58° | 0.0
- 2: C1-O2-C3-C4 -175°; O2-C3-C4-O5 -159°; O5-C6-S7-C8 59° | 3.5
- 3: C1-O2-C3-C4 70°; O2-C3-C4-O5 -170°; O5-C6-S7-C8 58° | 5.3
- 4: C1-O2-C3-C4 -70°; O2-C3-C4-O5 -146°; O5-C6-S7-C8 57° | 6.4
- 5: C1-O2-C3-C4 -178°; O2-C3-C4-O5 -109°; O5-C6-S7-C8 59° | 8.0